A distorted molecule, computed positions (Å), relaxed positions (Å), forces (kJ/mol/Å, ±0.9) and work on the way back, half of force times distance (kJ/mol). Atoms in the order of the SMILES, hydrogens last

CC(=O)O/C=C\[S@@](C)=O

atom,x (Å),y (Å),z (Å),x0 (Å),y0 (Å),z0 (Å),Fx (kJ/mol/Å),Fy (kJ/mol/Å),Fz (kJ/mol/Å),work (kJ/mol)
C1,-2.006,1.801,1.609,-1.924,1.809,1.582,-118.9,506.2,-170.6,-0.5
C2,-1.954,0.831,0.608,-2.030,0.841,0.450,-695.9,-132.8,-523.6,67.1
O3,-3.041,0.482,0.019,-3.036,0.427,-0.050,301.8,3.1,162.1,-4.9
O4,-0.797,0.549,0.153,-0.777,0.464,0.039,306.0,-245.7,-206.1,25.2
C5,-0.657,-0.459,-1.058,-0.711,-0.425,-1.007,-1215.5,312.8,554.0,52.3
C6,0.467,-0.673,-1.397,0.472,-0.766,-1.509,895.9,-353.7,-516.8,47.6
S7,2.022,0.006,-0.849,2.014,-0.050,-0.990,65.8,141.9,-385.6,22.9
C8,2.432,-1.238,0.239,2.391,-1.301,0.250,-177.7,-293.2,133.8,13.6
O9,2.875,-0.127,-2.134,2.957,-0.265,-2.111,-113.2,17.8,240.2,-3.1
H10,-2.974,2.225,1.894,-2.918,2.130,1.875,30.0,-85.5,0.6,4.9
H11,-1.381,2.666,1.254,-1.324,2.663,1.277,-58.3,-56.9,9.1,-1.5
H12,-1.419,1.426,2.276,-1.421,1.333,2.421,289.5,-170.4,518.6,45.2
H13,-1.719,-0.869,-1.300,-1.659,-0.807,-1.355,221.9,97.4,21.6,9.1
H14,0.525,-1.367,-2.339,0.554,-1.464,-2.329,46.4,118.2,184.1,-4.1
H15,1.627,-1.205,1.082,1.631,-1.261,1.029,125.0,-23.8,-141.2,4.7
H16,3.361,-0.997,0.691,3.368,-1.054,0.657,93.4,8.5,22.6,-0.3
H17,2.449,-2.263,-0.296,2.414,-2.275,-0.232,4.0,156.2,97.0,2.1

Sum of the work: 280.3 kJ/mol. Energy above the relaxed shape: 286.8 kJ/mol